Calculated electron affinities of radicals (gas phase, 298.15 K, ±2 kJ/mol)

| radical | anion | electron affinity (kJ/mol) |
| --- | --- | --- |
| CC(=O)CNC(=O)[C](N)C(C)C | CC(=O)CNC(=O)[C-](N)C(C)C | 125 |
| CC(=O)CNC(=O)C([NH])C(C)C | CC(=O)CNC(=O)C([NH-])C(C)C | 174 |
| CC(=O)CNC(=O)[C](N)C(F)(F)F | CC(=O)CNC(=O)[C-](N)C(F)(F)F | 184 |
| CC(=O)[CH]NC(=O)C(N)C(N)=O | CC(=O)[CH-]NC(=O)C(N)C(N)=O | 195 |
| CC(=O)CNC(=O)C([NH])C(N)=O | CC(=O)CNC(=O)C([NH-])C(N)=O | 200 |
| CC(=O)CNC(=O)[C](N)C(N)=O | CC(=O)CNC(=O)[C-](N)C(N)=O | 202 |
| CC(=O)CNC(=O)C([NH])C(F)(F)F | CC(=O)CNC(=O)C([NH-])C(F)(F)F | 235 |
| [CH2]C(=O)CNC(=O)C(N)C(C)C | [CH2-]C(=O)CNC(=O)C(N)C(C)C | 237 |
| [CH2]C(=O)CNC(=O)C(N)C(F)(F)F | [CH2-]C(=O)CNC(=O)C(N)C(F)(F)F | 249 |
| [CH2]C(=O)CNC(=O)C(N)C(N)=O | [CH2-]C(=O)CNC(=O)C(N)C(N)=O | 263 |
| CC(=O)C[N]C(=O)C(N)C(C)C | CC(=O)C[N-]C(=O)C(N)C(C)C | 318 |
| CC(=O)C[N]C(=O)C(N)C(F)(F)F | CC(=O)C[N-]C(=O)C(N)C(F)(F)F | 354 |
| CC(=O)CNC(=O)C(N)C([NH])=O | CC(=O)CNC(=O)C(N)C([NH-])=O | 356 |
| CC(=O)C[N]C(=O)C(N)C(N)=O | CC(=O)C[N-]C(=O)C(N)C(N)=O | 357 |